# Conformers (calculated, gas phase, atoms numbered as in the SMILES, hydrogens last, ±0.4 kJ/mol)

## C=C[C@@H](S)N/C=C/B(O)O

{"conformer": "1", "shape": "C1-C2-C3-S4 -118°; C2-C3-S4-H15 -162°; C2-C3-N5-C6 85°; C3-N5-C6-C7 -10°; C6-C7-B8-O9 0°", "delta_e_kj_per_mol": 0.00}
{"conformer": "2", "shape": "C1-C2-C3-S4 114°; C2-C3-S4-H15 180°; C2-C3-N5-C6 74°; C3-N5-C6-C7 8°; C6-C7-B8-O9 -1°", "delta_e_kj_per_mol": 4.09}
{"conformer": "3", "shape": "C1-C2-C3-S4 118°; C2-C3-S4-H15 177°; C2-C3-N5-C6 72°; C3-N5-C6-C7 -158°; C6-C7-B8-O9 -178°", "delta_e_kj_per_mol": 7.77}
{"conformer": "4", "shape": "C1-C2-C3-S4 116°; C2-C3-S4-H15 179°; C2-C3-N5-C6 74°; C3-N5-C6-C7 9°; C6-C7-B8-O9 0°", "delta_e_kj_per_mol": 15.61}

## C=C[C@@H](S)N/C=C\B(O)O

{"conformer": "1", "shape": "C1-C2-C3-S4 -132°; C2-C3-S4-H15 55°; C2-C3-N5-C6 162°; C3-N5-C6-C7 159°; C6-C7-B8-O9 -179°; hydrogen bond N5-H···O10 2.03 Å", "delta_e_kj_per_mol": 0.00}
{"conformer": "2", "shape": "C1-C2-C3-S4 1°; C2-C3-S4-H15 176°; C2-C3-N5-C6 157°; C3-N5-C6-C7 156°; C6-C7-B8-O9 -179°; hydrogen bond N5-H···O10 2.05 Å", "delta_e_kj_per_mol": 3.48}
{"conformer": "3", "shape": "C1-C2-C3-S4 -137°; C2-C3-S4-H15 -175°; C2-C3-N5-C6 -68°; C3-N5-C6-C7 -162°; C6-C7-B8-O9 180°; hydrogen bond N5-H···O10 2.05 Å", "delta_e_kj_per_mol": 20.28}
{"conformer": "4", "shape": "C1-C2-C3-S4 110°; C2-C3-S4-H15 62°; C2-C3-N5-C6 166°; C3-N5-C6-C7 159°; C6-C7-B8-O9 0°; hydrogen bond N5-H···O9 2.06 Å", "delta_e_kj_per_mol": 21.39}
{"conformer": "5", "shape": "C1-C2-C3-S4 118°; C2-C3-S4-H15 -36°; C2-C3-N5-C6 83°; C3-N5-C6-C7 -157°; C6-C7-B8-O9 -180°; hydrogen bond N5-H···O10 2.06 Å", "delta_e_kj_per_mol": 21.85}

## NC(=O)C/C=C/C(=O)CC(N)=O

{"conformer": "1", "shape": "H13-N1-C2-O3 1°; N1-C2-C4-C5 7°; C2-C4-C5-C6 115°; C5-C6-C7-O8 178°; C6-C7-C9-C10 76°; hydrogen bond N1-H···O12 2.07 Å", "delta_e_kj_per_mol": 0.00}
{"conformer": "2", "shape": "H13-N1-C2-O3 3°; N1-C2-C4-C5 -35°; C2-C4-C5-C6 94°; C5-C6-C7-O8 -28°; C6-C7-C9-C10 -70°; hydrogen bond N1-H···O12 2.13 Å", "delta_e_kj_per_mol": 11.17}
{"conformer": "3", "shape": "H13-N1-C2-O3 -177°; N1-C2-C4-C5 -146°; C2-C4-C5-C6 134°; C5-C6-C7-O8 177°; C6-C7-C9-C10 -165°; hydrogen bond N11-H···O8 1.94 Å", "delta_e_kj_per_mol": 13.75}
{"conformer": "4", "shape": "H13-N1-C2-O3 178°; N1-C2-C4-C5 113°; C2-C4-C5-C6 9°; C5-C6-C7-O8 1°; C6-C7-C9-C10 -164°; hydrogen bond N11-H···O8 1.95 Å", "delta_e_kj_per_mol": 17.16}

## O=P(O)(O)OCF

{"conformer": "1", "shape": "O1-P2-O3-H8 -57°; O1-P2-O4-H9 -28°; O1-P2-O5-C6 26°; P2-O5-C6-F7 77°", "delta_e_kj_per_mol": 0.00}
{"conformer": "2", "shape": "O1-P2-O3-H8 56°; O1-P2-O4-H9 168°; O1-P2-O5-C6 -35°; P2-O5-C6-F7 -71°", "delta_e_kj_per_mol": 1.95}
{"conformer": "3", "shape": "O1-P2-O3-H8 -37°; O1-P2-O4-H9 -41°; O1-P2-O5-C6 166°; P2-O5-C6-F7 -91°", "delta_e_kj_per_mol": 5.81}
{"conformer": "4", "shape": "O1-P2-O3-H8 6°; O1-P2-O4-H9 -158°; O1-P2-O5-C6 -164°; P2-O5-C6-F7 -65°", "delta_e_kj_per_mol": 5.87}

## CC(C)(CC(F)F)[C@@H]1CCCCO1

{"conformer": "1", "shape": "C1-C2-C4-C5 -76°; C2-C4-C5-F6 180°; C1-C2-C8-C9 -65°; C2 on C8 equatorial", "delta_e_kj_per_mol": 0.00}
{"conformer": "2", "shape": "C1-C2-C4-C5 -61°; C2-C4-C5-F6 -175°; C1-C2-C8-C9 -179°; C2 on C8 equatorial", "delta_e_kj_per_mol": 3.24}
{"conformer": "3", "shape": "C1-C2-C4-C5 175°; C2-C4-C5-F6 71°; C1-C2-C8-C9 63°; C2 on C8 equatorial", "delta_e_kj_per_mol": 3.64}
{"conformer": "4", "shape": "C1-C2-C4-C5 60°; C2-C4-C5-F6 -75°; C1-C2-C8-C9 -175°; C2 on C8 equatorial", "delta_e_kj_per_mol": 6.03}
{"conformer": "5", "shape": "C1-C2-C4-C5 -167°; C2-C4-C5-F6 -179°; C1-C2-C8-C9 -159°; C2 on C8 equatorial", "delta_e_kj_per_mol": 6.65}

## C#CC[C@@H](O)/C=C/CC=C

{"conformer": "1", "shape": "C2-C3-C4-O5 173°; C3-C4-O5-H15 172°; C3-C4-C6-C7 120°; C6-C7-C8-C9 113°; C7-C8-C9-C10 -13°", "delta_e_kj_per_mol": 0.00}
{"conformer": "2", "shape": "C2-C3-C4-O5 59°; C3-C4-O5-H15 -53°; C3-C4-C6-C7 -118°; C6-C7-C8-C9 -10°; C7-C8-C9-C10 115°", "delta_e_kj_per_mol": 0.44}
{"conformer": "3", "shape": "C2-C3-C4-O5 -59°; C3-C4-O5-H15 56°; C3-C4-C6-C7 -126°; C6-C7-C8-C9 -114°; C7-C8-C9-C10 14°", "delta_e_kj_per_mol": 0.64}
{"conformer": "4", "shape": "C2-C3-C4-O5 174°; C3-C4-O5-H15 172°; C3-C4-C6-C7 121°; C6-C7-C8-C9 116°; C7-C8-C9-C10 119°", "delta_e_kj_per_mol": 1.22}
{"conformer": "5", "shape": "C2-C3-C4-O5 174°; C3-C4-O5-H15 170°; C3-C4-C6-C7 125°; C6-C7-C8-C9 10°; C7-C8-C9-C10 -116°", "delta_e_kj_per_mol": 2.02}